Distorted molecules, computed positions (bohr) and forces (hartree/bohr, ±0.00018). Atoms in the order of the SMILES, hydrogens last

Cc1ccc(/C=C/C=C\C=C\[C@@H]2CO2)cc1

Energy above the relaxed shape: 0.0166 hartree

32
positions, forces
C -0.596 -11.303 1.753 -0.0305 -0.0179 -0.0063
C -0.730 -8.779 0.538 -0.0137 -0.0003 -0.0358
C -1.976 -8.433 -1.815 0.0060 0.0003 0.0185
C -2.096 -6.092 -2.952 0.0039 0.0148 0.0140
C -1.050 -3.947 -1.813 0.0190 0.0170 0.0096
C -1.179 -1.403 -3.080 0.0001 -0.0291 0.0233
C -0.500 0.810 -2.020 -0.0056 0.0057 -0.0238
C -0.773 3.176 -3.444 -0.0298 -0.0771 -0.0370
C -0.260 5.425 -2.681 0.0228 0.0667 0.0263
C 0.803 6.075 -0.251 0.0065 -0.0038 0.0274
C 1.291 8.466 0.505 -0.0004 -0.0020 -0.0079
C 2.235 9.156 3.014 0.0138 0.0049 0.0057
C 1.738 11.624 4.156 0.0178 -0.0071 -0.0055
O 4.230 11.085 3.141 -0.0216 -0.0032 -0.0052
C 0.267 -4.299 0.487 -0.0005 -0.0041 -0.0028
C 0.430 -6.703 1.586 -0.0065 0.0206 -0.0058
H -1.783 -11.339 3.480 0.0073 -0.0023 -0.0088
H 1.300 -11.717 2.255 0.0177 -0.0062 0.0074
H -1.281 -12.840 0.441 0.0066 0.0172 0.0150
H -2.936 -9.966 -2.719 -0.0011 -0.0097 -0.0017
H -3.112 -5.801 -4.655 -0.0074 -0.0029 -0.0156
H -1.965 -1.545 -4.948 -0.0018 0.0087 -0.0073
H 0.271 0.882 -0.146 0.0010 -0.0012 0.0052
H -1.664 2.983 -5.353 0.0108 -0.0014 0.0177
H -0.564 7.004 -3.926 -0.0025 0.0039 -0.0037
H 1.173 4.523 1.148 -0.0041 0.0164 -0.0153
H 1.030 10.049 -0.780 -0.0019 -0.0026 -0.0005
H 2.653 7.634 4.287 -0.0019 -0.0078 0.0035
H 1.778 11.832 6.173 -0.0055 0.0000 0.0057
H 0.634 12.945 3.089 -0.0026 0.0072 -0.0029
H 1.236 -2.736 1.435 -0.0056 -0.0052 -0.0058
H 1.374 -6.936 3.342 0.0096 0.0006 0.0125

C[S@@](=O)C[C@@H](C(=O)O)[C@@H]1CO1

Energy above the relaxed shape: 0.2253 hartree

21
positions, forces
C -4.499 2.268 3.747 0.0068 -0.0141 -0.0693
S -0.904 1.672 3.214 -0.0494 -0.0441 -0.0163
O -0.435 -0.863 4.552 0.0006 0.0312 0.0047
C -1.330 0.609 -0.170 0.0306 0.0297 0.0260
C 1.299 -0.762 -0.845 -0.0778 0.0099 0.0498
C 0.716 -3.449 -0.293 0.1537 0.0120 -0.3648
O 1.393 -5.200 -2.000 -0.0248 0.0828 0.0005
O 0.290 -4.430 1.499 -0.0982 -0.1262 0.3693
C 1.726 -0.245 -3.500 0.1673 0.0615 0.1998
C 4.233 0.803 -3.958 0.0695 -0.0485 -0.0033
O 2.173 2.313 -3.863 0.0001 0.0828 0.0183
H -5.500 0.298 3.374 0.0231 0.0443 0.0120
H -4.405 2.855 5.648 -0.0145 0.0082 0.0208
H -5.222 3.835 2.233 0.0193 -0.0380 0.0428
H -2.898 -0.758 -0.212 0.0002 0.0155 -0.0038
H -1.472 2.511 -1.129 -0.0068 -0.0275 -0.0001
H 2.653 -0.039 0.634 -0.0015 -0.0067 -0.0288
H 0.133 -3.457 3.140 -0.0064 0.0071 -0.0201
H 0.880 -0.621 -4.864 -0.1462 -0.1022 -0.2040
H 4.980 0.397 -5.760 0.0041 0.0051 -0.0269
H 6.015 0.595 -2.637 -0.0496 0.0171 -0.0065